Interaction energies (computed, isolated molecules, molecules kept rigid in the shapes that they have in contact, zero with the same shapes far apart, from a machine-learned potential, ±0.4 kJ/mol)

CC(C)CO and ethane (CC), H···C:

distance (Å)  energy (kJ/mol)
2.13          -3.5
2.33          -8.4
2.53          -9.5
2.73          -8.9
2.93          -7.6
3.23          -5.7
3.53          -4.1
4.03          -2.3
4.53          -1.3
5.53          -0.5
6.53          -0.3
8.53          -0.1

methylammonium (C[NH3+]) and pyrrole (c1cc[nH]c1), H···C:

distance (Å)  energy (kJ/mol)
1.73          -58.2
1.93          -82.7
2.13          -88.5
2.33          -85.0
2.53          -77.4
2.83          -64.1
3.13          -52.0
3.63          -36.6
4.13          -26.4
5.13          -14.7
6.13          -8.4
8.13          -3.6